**Effects of one substituent (calculated, gas phase, 298.15 K, ±3 kJ/mol)**

Addition of hydrogen cyanide to the carbonyl group with C#N

substituent: molecule | product | reaction enthalpy (kJ/mol)
- methoxy: COCC(=O)c1cccc(Cc2ccccc2)c1 | COCC(O)(C#N)c1cccc(Cc2ccccc2)c1 | -47.5
- methylthio: CSCC(=O)c1cccc(Cc2ccccc2)c1 | CSCC(O)(C#N)c1cccc(Cc2ccccc2)c1 | -41.0
- hydroxy: O=C(CO)c1cccc(Cc2ccccc2)c1 | N#CC(O)(CO)c1cccc(Cc2ccccc2)c1 | -34.6
- H: CC(=O)c1cccc(Cc2ccccc2)c1 | CC(O)(C#N)c1cccc(Cc2ccccc2)c1 | -33.3
- ethyl: CCCC(=O)c1cccc(Cc2ccccc2)c1 | CCCC(O)(C#N)c1cccc(Cc2ccccc2)c1 | -32.3

Deprotonation enthalpy

substituent: molecule | product | deprotonation enthalpy (kJ/mol)
- carboxy: O=C(O)c1cccc(C(=O)NC[N+](=O)[O-])c1 | O=C(O)c1cccc(C(=O)[N-]C[N+](=O)[O-])c1 | 1398.9
- methylthio: CSc1cccc(C(=O)NC[N+](=O)[O-])c1 | CSc1cccc(C(=O)[N-]C[N+](=O)[O-])c1 | 1409.0
- cyclopropyl: O=C(NC[N+](=O)[O-])c1cccc(C2CC2)c1 | O=C([N-]C[N+](=O)[O-])c1cccc(C2CC2)c1 | 1417.5
- isopropyl: CC(C)c1cccc(C(=O)NC[N+](=O)[O-])c1 | CC(C)c1cccc(C(=O)[N-]C[N+](=O)[O-])c1 | 1417.5
- methyl: Cc1cccc(C(=O)NC[N+](=O)[O-])c1 | Cc1cccc(C(=O)[N-]C[N+](=O)[O-])c1 | 1419.2

Proton affinity

substituent: molecule | product | proton affinity (kJ/mol)
- nitro: CN(C)c1ccc([N+](=O)[O-])nn1 | CN(C)c1ccc([N+](=O)[O-])[nH+]n1 | 916.4
- fluoro: CN(C)c1ccc(F)nn1 | CN(C)c1ccc(F)[nH+]n1 | 930.9
- carbamoyl: CN(C)c1ccc(C(N)=O)nn1 | CN(C)c1ccc(C(N)=O)[nH+]n1 | 951.4
- hydroxy: CN(C)c1ccc(O)nn1 | CN(C)c1ccc(O)[nH+]n1 | 952.0
- acetoxy: CC(=O)Oc1ccc(N(C)C)nn1 | CC(=O)Oc1ccc(N(C)C)n[nH+]1 | 977.7